Electron affinities of radicals, computed (isolated molecules, 298.15 K, from a machine-learned potential, ±0.5 kcal/mol)

radical: anion; electron affinity (kcal/mol)
- C[Si](C)(C)N[C](Cc1ccccc1)C(=O)O: C[Si](C)(C)N[C-](Cc1ccccc1)C(=O)O; 31.1
- CSN[C](O)C(=O)O: CSN[C-](O)C(=O)O; 32.2
- Cc1ccc([C](N)C(=O)O)cc1: Cc1ccc([C-](N)C(=O)O)cc1; 36.7
- C[Si](C)(C)[C](N[SiH3])C(=O)O: C[Si](C)(C)[C-](N[SiH3])C(=O)O; 38.7
- C[Si](C)(C)[C](NS)C(=O)O: C[Si](C)(C)[C-](NS)C(=O)O; 43.6
- C[Si](C)(C)N[C](C(=O)O)C(F)F: C[Si](C)(C)N[C-](C(=O)O)C(F)F; 43.9
- CSN[C](C(=O)O)P(C)C: CSN[C-](C(=O)O)P(C)C; 49.9
- C[Si](C)(C)C(N[S])C(=O)O: C[Si](C)(C)C(N[S-])C(=O)O; 50.6
- Cc1ccc(N[C](B(O)O)C(=O)O)cc1: Cc1ccc(N[C-](B(O)O)C(=O)O)cc1; 51.1
- CS[N]C(O)C(=O)O: CS[N-]C(O)C(=O)O; 51.3
- Cc1ccc(C(N)C([O])=O)cc1: Cc1ccc(C(N)C(=O)[O-])cc1; 85.2
- Cc1ccc(NC(B([O])O)C(=O)O)cc1: Cc1ccc(NC(B([O-])O)C(=O)O)cc1; 89.9